Calculated isomers (gas phase, 298.15 K)

C11H21NO3 (±0.2 kcal/mol)

isomer	enthalpy above the lowest of these (kcal/mol)
CCO[C@]1(CCO)CCC[C@H]2NCO[C@@H]21	2.2
CCO[C@]1(CCO)CCC[C@@H]2NCO[C@@H]21	2.3
CCO[C@]1(CCO)CCC[C@@H]2NCO[C@H]21	3.2
CCO[C@]1(CCO)CCC[C@H]2NCO[C@H]21	0.0

C12H15FO3 (±0.7 kcal/mol)

isomer	enthalpy above the lowest of these (kcal/mol)
CC(=O)O[C@H](CCO)Cc1ccc(F)cc1	0.0
CO[C@](O)(CCC(C)=O)c1ccc(F)cc1	11.8
COCC[C@H](OC(C)=O)c1ccc(F)cc1	13.6
COc1ccc(C[C@H](CF)OC(C)=O)cc1	11.6